Calculated acidities (gas phase, 298.15 K, from a machine-learned potential, ±2 kJ/mol)

CC(=O)c1cccc(NCCO)c1:

ion formed	atom	deprotonation enthalpy (kJ/mol)
CC(=O)c1cccc([N-]CCO)c1	N	1466
CC(=O)c1cccc(NCC[O-])c1	O	1499
[CH2-]C(=O)c1cccc(NCCO)c1	C	1511

CC(=O)c1cccc(NCCl)c1:

ion formed	atom	deprotonation enthalpy (kJ/mol)
[CH2-]C(=O)c1cccc(NCCl)c1	C	1506